## Torsional profiles, calculated (isolated molecules, the rest relaxed at each angle, atoms numbered as in the SMILES, hydrogens last, machine-learned potential, ±0.4 kJ/mol)

### O=C/C=C/c1ccccc1

O1-C2-C3-C4 angle (degrees)  energy (kJ/mol)
-165                         2
-150                         7
-135                         15
-120                         25
-105                         35
-90                          38
-75                          34
-60                          26
-45                          18
-30                          13
-15                          9
0                            8
15                           9
30                           13
45                           18
60                           26
75                           34
90                           38
105                          35
120                          25
135                          15
150                          7
165                          2
180                          0

### C/N=C(/C)c1ccco1

N2-C3-C5-C6 angle (degrees)  energy (kJ/mol)
-165                         4
-150                         5
-135                         7
-120                         10
-105                         13
-90                          14
-75                          12
-60                          8
-45                          4
-30                          1
-15                          0
0                            0
15                           0
30                           1
45                           4
60                           8
75                           12
90                           14
105                          13
120                          10
135                          7
150                          5
165                          4
180                          3

### N#Cc1ccc(/C=C/Br)cc1

C5-C6-C7-C8 angle (degrees)  energy (kJ/mol)
-165                         0
-150                         1
-135                         3
-120                         7
-105                         12
-90                          14
-75                          12
-60                          7
-45                          3
-30                          1
-15                          0
0                            0
15                           0
30                           1
45                           3
60                           7
75                           12
90                           14
105                          12
120                          7
135                          3
150                          1
165                          0
180                          0

### CSc1cnco1

C1-S2-C3-C4 angle (degrees)  energy (kJ/mol)
-165                         8
-150                         4
-135                         1
-120                         0
-105                         0
-90                          1
-75                          4
-60                          7
-45                          8
-30                          7
-15                          5
0                            4
15                           5
30                           7
45                           8
60                           7
75                           4
90                           1
105                          0
120                          0
135                          1
150                          4
165                          8
180                          10